## Tautomers, calculated (gas phase, 298.15 K, ±0.6 kcal/mol)

tautomer A                    tautomer B                    ΔH (A to B) (kcal/mol)  ΔG (A to B) (kcal/mol)
O=C(C=[N+]([O-])O)NCc1ccccc1  O=C(C[N+](=O)[O-])NCc1ccccc1  -7.5                    -7.8
[O-][N+](O)=CC(O)=NCc1ccccc1  O=C(C[N+](=O)[O-])NCc1ccccc1  -19.8                   -20.1
O=[N+]([O-])CC(O)=NCc1ccccc1  O=C(C[N+](=O)[O-])NCc1ccccc1  -14.3                   -14.5
[O-][N+](O)=C=C(O)NCc1ccccc1  O=C(C[N+](=O)[O-])NCc1ccccc1  -54.0                   -54.2
OC(=Cc1ccc(Cl)cc1)NCc1ccco1   O=C(Cc1ccc(Cl)cc1)NCc1ccco1   -21.4                   -21.3
OC(Cc1ccc(Cl)cc1)=NCc1ccco1   O=C(Cc1ccc(Cl)cc1)NCc1ccco1   -13.3                   -13.7
OCCCN=C(O)Cc1ccc(F)cc1        O=C(Cc1ccc(F)cc1)NCCCO        -14.3                   -14.4
OCCCNC(O)=Cc1ccc(F)cc1        O=C(Cc1ccc(F)cc1)NCCCO        -21.9                   -22.8
OC(Cc1ccccc1)=NCBr            O=C(Cc1ccccc1)NCBr            -14.1                   -14.6
OC(=Cc1ccccc1)NCBr            O=C(Cc1ccccc1)NCBr            -18.7                   -19.1